One bond to hydrogen stretched or pressed, calculated positions (Å) and forces (kcal/mol/Å, ±0.2). Atoms in the order of the SMILES, hydrogens last

molecule,bond,relaxed length (Å),length (Å),"force on H, away from its neighbour (kcal/mol/Å)",energy above the relaxed shape (kcal/mol)
CC(C)[C@H](Cl)CC[N+](=O)[O-],C7–H21,1.088,0.957,148.7,8.5

## CC(C)[C@H](Cl)CC[N+](=O)[O-]

atom x y z Fx Fy Fz
C1 1.168 -2.192 -0.772 0.4 0.0 0.0
C2 1.103 -0.851 -0.055 0.1 0.1 0.2
C3 2.305 0.016 -0.407 0.4 -0.1 0.2
C4 -0.236 -0.158 -0.290 0.5 0.0 0.4
Cl5 -0.472 0.228 -2.038 0.0 0.0 -0.1
C6 -0.409 1.116 0.521 -0.4 -2.2 -1.3
C7 -1.805 1.691 0.468 9.0 -121.1 -74.6
N8 -2.824 0.786 1.099 -0.7 -2.5 -1.3
O9 -3.981 0.939 0.745 0.1 0.5 0.3
O10 -2.444 -0.019 1.936 0.1 -0.1 0.5
H11 2.080 -2.722 -0.498 0.0 -0.1 0.0
H12 1.170 -2.052 -1.852 0.0 0.1 -0.1
H13 0.318 -2.821 -0.512 -0.3 -0.2 0.1
H14 1.119 -1.043 1.024 -0.1 0.0 -0.1
H15 3.226 -0.522 -0.184 -0.3 0.1 -0.1
H16 2.323 0.948 0.157 0.0 -0.2 -0.1
H17 2.306 0.258 -1.469 -0.1 0.1 -0.1
H18 -1.034 -0.861 -0.055 0.1 0.1 0.0
H19 0.269 1.882 0.147 0.3 0.3 0.0
H20 -0.142 0.902 1.555 -0.1 0.2 0.1
H21 -1.870 2.509 0.961 -9.4 127.0 76.7
H22 -2.157 1.858 -0.546 0.5 -2.2 -0.6